Computed bond lengths and angles of CC(C)c1cccc(/C=C\c2ccc(F)cc2)c1 (gas phase, atoms numbered as in the SMILES, hydrogens last)

bond: length (Å)
C1-C2: 1.529
C2-C3: 1.527
C2-C4: 1.511
C4:C5: 1.394
C5:C6: 1.391
C6:C7: 1.388
C7:C8: 1.398
C8-C9: 1.473
C9=C10: 1.343
C10-C11: 1.474
C11:C12: 1.397
C12:C13: 1.390
C13:C14: 1.382
C14-F15: 1.344
C14:C16: 1.384
C16:C17: 1.388
C8:C18: 1.396
C18:C4: 1.393
C17:C11: 1.399

angle: value (degrees)
C1-C2-C3: 110.6
C1-C2-C4: 110.8
C3-C2-C4: 111.8
C2-C4-C5: 120.9
C2-C4-C18: 120.6
C5-C4-C18: 118.5
C4-C5-C6: 120.7
C5-C6-C7: 120.1
C6-C7-C8: 120.3
C7-C8-C9: 119.6
C7-C8-C18: 118.8
C9-C8-C18: 121.6
C8-C9-C10: 127.8
C9-C10-C11: 127.8